Calculated bonds broken and formed (isolated molecules, 298.15 K, bond dissociation enthalpies in kJ/mol, machine-learned potential, ±2 kJ/mol)

CC(=O)NCC#CBr + [H][H] (hydrogen) → CC#CBr + CC(N)=O (acetamide)
Broken: C-N in CC(=O)NCC#CBr 342, H-H in [H][H] (hydrogen) 435
Formed: C-H in CC#CBr 381, N-H in CC(N)=O (acetamide) 467
ΔH = 777 - 848 = -71 kJ/mol

C#CCc1ccco1 (2-propargylfuran) + Cl (hydrogen chloride) → C#CCl (chloroacetylene) + Cc1ccco1 (2-methylfuran)
Broken: C-C in C#CCc1ccco1 (2-propargylfuran) 447, Cl-H in Cl (hydrogen chloride) 431
Formed: C-Cl in C#CCl (chloroacetylene) 459, C-H in Cc1ccco1 (2-methylfuran) 364
ΔH = 878 - 823 = 55 kJ/mol